# Calculated conformers of Cc1ccc(/C=C/c2cccc(C=O)c2)cc1 (isolated molecules, atoms numbered as in the SMILES, hydrogens last, from a machine-learned potential, ±0.1 kcal/mol)

conformer: shape | relative energy (kcal/mol)
- 1: C4-C5-C6-C7 -172°; C6-C7-C8-C9 -174°; C11-C12-C13-O14 -180° | 0.00
- 2: C4-C5-C6-C7 -7°; C6-C7-C8-C9 -7°; C11-C12-C13-O14 -179° | 0.01